**Bond dissociation enthalpies (computed, gas phase, 298.15 K, ±2 kJ/mol)**

**CN(C)c1cc(C=O)on1**

bond: radicals formed, bond dissociation enthalpy (kJ/mol)
- C-H: CN(C)c1[c]c(C=O)on1 + [H], 508
- C-N: C[N]C + O=Cc1c[c]no1, 435
- C-C: CN(C)c1c[c]on1 + [CH]=O, 426
- C-H: [CH2]N(C)c1cc(C=O)on1 + [H], 393
- C-H: CN(C)c1cc([C]=O)on1 + [H], 387
- C-N: [CH3] + C[N]c1cc(C=O)on1, 319

**CN(C)c1cc(CC(=O)O)no1**

- C-H: CN(C)c1[c]c(CC(=O)O)no1 + [H], 509
- O-H: CN(C)c1cc(CC([O])=O)no1 + [H], 458
- C-O: CN(C)c1cc(C[C]=O)no1 + [OH], 457
- C-N: C[N]C + O=C(O)Cc1c[c]on1, 443
- C-C: CN(C)c1c[c]no1 + [CH2]C(=O)O, 431
- C-H: [CH2]N(C)c1cc(CC(=O)O)no1 + [H], 387
- C-H: CN(C)c1cc([CH]C(=O)O)no1 + [H], 361
- C-C: [CH2]c1cc(N(C)C)on1 + O=[C]O, 346
- C-N: [CH3] + C[N]c1cc(CC(=O)O)no1, 288

**CN(C)c1cc(F)on1**

- C-F: CN(C)c1c[c]on1 + [F], 541
- C-H: CN(C)c1[c]c(F)on1 + [H], 510
- C-N: C[N]C + Fc1c[c]no1, 432
- C-H: [CH2]N(C)c1cc(F)on1 + [H], 386
- C-N: [CH3] + C[N]c1cc(F)on1, 318